## Enthalpies of isomers (calculated, isolated molecules, 298.15 K)

### C4H2BrClS (±1.4 kJ/mol)

isomer	ΔH relative to the lowest isomer listed (kJ/mol)
Clc1cscc1Br	0
Clc1ccc(Br)s1	15

### C15H16N6S2 (±4 kJ/mol)

isomer	ΔH relative to the lowest isomer listed (kJ/mol)
C[C@H](c1ccncn1)[C@H]1CC[C@@H](Sc2ncc3n[nH]cc3n2)S1	0
C[C@](CCc1ccccc1)(C/N=C/c1ncns1)c1nnns1	92

### C13H12ClNO (±1.1 kJ/mol)

isomer	ΔH relative to the lowest isomer listed (kJ/mol)
N#CC[C@H]1CC[C@H](c2ccc(Cl)cc2)C1=O	0
N#CC[C@H]1CC[C@@H](c2ccc(Cl)cc2)C1=O	1

### C7H9FO (±0.8 kJ/mol)

isomer	ΔH relative to the lowest isomer listed (kJ/mol)
CC#C[C@H](O)/C=C/CF	0
CC#C[C@H](O)/C=C\CF	10

### C8H12O2S (±0.9 kJ/mol)

isomer	ΔH relative to the lowest isomer listed (kJ/mol)
C[S@](=O)C1=CCC[C@H]1[C@@H]1CO1	0
C[S@](=O)C1=CCC[C@H]1[C@H]1CO1	1
C[S@](=O)C1=CCC[C@@H]1[C@H]1CO1	3
C[S@](=O)C1=CCC[C@@H]1[C@@H]1CO1	5

### C6H8BrN (±0.8 kJ/mol)

isomer	ΔH relative to the lowest isomer listed (kJ/mol)
N[C@@H]1C=C[C@@H](Br)C=C1	0
N[C@@H]1C=C[C@H](Br)C=C1	1